Isomers of C7H12O3, calculated (isolated molecules, 298.15 K, from a machine-learned potential, ±0.8 kJ/mol)

| isomer | relative enthalpy (kJ/mol) |
| --- | --- |
| COC/C(O)=C/CC(C)=O | 0.0 |
| COC/C(O)=C\CC(C)=O | 11.7 |